Bonds broken and formed, computed (isolated molecules, 298.15 K, bond dissociation enthalpies in kJ/mol, machine-learned potential, ±2 kJ/mol)

N#CC(N)(F)CCc1ccccc1 + chloromethane (CCl) -> methane (C) + N#CC(N)(F)CCc1ccc(Cl)cc1
Broken: H-C in N#CC(N)(F)CCc1ccccc1 472.8, C-Cl in chloromethane (CCl) 349.7
Formed: H-C in methane (C) 438.0, C-Cl in N#CC(N)(F)CCc1ccc(Cl)cc1 405.3
ΔH = 822.5 - 843.3 = -20.8 kJ/mol

O=C(Cc1ccc(Cl)cc1)NO + methane (C) -> CC(=O)Cc1ccc(Cl)cc1 + hydroxylamine (NO)
Broken: C-N in O=C(Cc1ccc(Cl)cc1)NO 331.2, C-H in methane (C) 438.0
Formed: C-C in CC(=O)Cc1ccc(Cl)cc1 355.6, N-H in hydroxylamine (NO) 354.8
ΔH = 769.2 - 710.4 = 58.8 kJ/mol

2-ethynylpyridine (C#Cc1ccccn1) + water (O) -> C#Cc1cccc(O)n1 + hydrogen ([H][H])
Broken: C-H in 2-ethynylpyridine (C#Cc1ccccn1) 449.1, O-H in water (O) 496.4
Formed: C-O in C#Cc1cccc(O)n1 481.7, H-H in hydrogen ([H][H]) 435.4
ΔH = 945.5 - 917.1 = 28.4 kJ/mol

CSc1cc2cccc(N(C)C)c2[nH]1 + hydrogen chloride (Cl) -> chloromethane (CCl) + CN(C)c1cccc2cc(S)[nH]c12
Broken: C-S in CSc1cc2cccc(N(C)C)c2[nH]1 246.0, Cl-H in hydrogen chloride (Cl) 431.1
Formed: C-Cl in chloromethane (CCl) 349.7, S-H in CN(C)c1cccc2cc(S)[nH]c12 300.8
ΔH = 677.1 - 650.5 = 26.6 kJ/mol

COC(C)(C)CCc1ccccc1 + hydrogen peroxide (OO) -> COC(C)(C)O + (2-hydroxyethyl)benzene (OCCc1ccccc1)
Broken: C-C in COC(C)(C)CCc1ccccc1 356.9, O-O in hydrogen peroxide (OO) 209.5
Formed: C-O in COC(C)(C)O 419.3, C-O in (2-hydroxyethyl)benzene (OCCc1ccccc1) 400.5
ΔH = 566.4 - 819.8 = -253.4 kJ/mol

C=CC(O)C(=O)CC1CC1 + hydrogen ([H][H]) -> ethylene (C=C) + O=C(CO)CC1CC1
Broken: C-C in C=CC(O)C(=O)CC1CC1 342.9, H-H in hydrogen ([H][H]) 435.4
Formed: C-H in ethylene (C=C) 462.1, C-H in O=C(CO)CC1CC1 338.3
ΔH = 778.3 - 800.4 = -22.1 kJ/mol

CCC(N)CC(=O)O + hydrogen sulfide (S) -> O=C(O)CS + CCCN
Broken: C-C in CCC(N)CC(=O)O 339.1, S-H in hydrogen sulfide (S) 380.5
Formed: C-S in O=C(O)CS 287.3, C-H in CCCN 386.1
ΔH = 719.6 - 673.4 = 46.2 kJ/mol